Calculated reaction enthalpies from bond strengths (gas phase, 298.15 K, bond dissociation enthalpies in kJ/mol, ±2 kJ/mol):

NC(=O)c1ccc(C=O)cn1 + CCl -> CC(N)=O + O=Cc1ccc(Cl)nc1: ΔH 10.9 kJ/mol
  broken: C-C in NC(=O)c1ccc(C=O)cn1 416.7, C-Cl in CCl 349.7
  formed: C-C in CC(N)=O 366.9, C-Cl in O=Cc1ccc(Cl)nc1 388.6